## Bond lengths and angles, calculated (isolated molecules, atoms numbered as in the SMILES, hydrogens last)

### CCCC(=O)OCCO

bond	length (Å)
C1-C2	1.522
C2-C3	1.520
C3-C4	1.505
C4=O5	1.210
C4-O6	1.336
O6-C7	1.446
C7-C8	1.517
C8-O9	1.408
C1-H10	1.088
C1-H11	1.089
C1-H12	1.091
C2-H13	1.090
C2-H14	1.090
C3-H15	1.090
C3-H16	1.093
C7-H17	1.089
C7-H18	1.086
C8-H19	1.096
C8-H20	1.090
O9-H21	0.965

angle	value (degrees)
C1-C2-C3	112.6
C2-C3-C4	112.9
C3-C4-O5	124.7
C3-C4-O6	111.5
O5-C4-O6	123.7
C4-O6-C7	117.2
O6-C7-C8	113.7
C7-C8-O9	114.3

### CCCC(=O)OCCc1ccccc1

bond	length (Å)
C1-C2	1.522
C2-C3	1.521
C3-C4	1.507
C4=O5	1.206
C4-O6	1.345
O6-C7	1.437
C7-C8	1.521
C8-C9	1.504
C9:C10	1.395
C10:C11	1.390
C11:C12	1.391
C12:C13	1.390
C13:C14	1.391
C14:C9	1.394
C1-H15	1.089
C1-H16	1.091
C1-H17	1.089
C2-H18	1.090
C2-H19	1.091
C3-H20	1.092
C3-H21	1.090
C7-H22	1.087
C7-H23	1.088
C8-H24	1.089
C8-H25	1.090
C10-H26	1.083
C11-H27	1.081
C12-H28	1.081
C13-H29	1.081
C14-H30	1.083

angle	value (degrees)
C1-C2-C3	112.5
C2-C3-C4	112.8
C3-C4-O5	125.4
C3-C4-O6	111.0
O5-C4-O6	123.6
C4-O6-C7	115.5
O6-C7-C8	111.2
C7-C8-C9	110.1
C8-C9-C10	120.3
C8-C9-C14	120.9
C10-C9-C14	118.7
C9-C10-C11	120.7
C10-C11-C12	120.1
C11-C12-C13	119.7

### CCCC(=O)OCCl

bond	length (Å)
C1-C2	1.522
C2-C3	1.520
C3-C4	1.502
C4=O5	1.199
C4-O6	1.366
O6-C7	1.402
C7-Cl8	1.779
C1-H9	1.089
C1-H10	1.091
C1-H11	1.088
C2-H12	1.090
C2-H13	1.090
C3-H14	1.092
C3-H15	1.091
C7-H16	1.081
C7-H17	1.083

angle	value (degrees)
C1-C2-C3	112.5
C2-C3-C4	112.8
C3-C4-O5	126.6
C3-C4-O6	110.5
O5-C4-O6	123.0
C4-O6-C7	115.4
O6-C7-Cl8	111.1